# Computed bond dissociation enthalpy by substituent (isolated molecules, 298.15 K, ±0.6 kcal/mol)

| substituent | molecule | product | bond dissociation enthalpy (kcal/mol) |
| --- | --- | --- | --- |
| methylthio | CSc1cccc(S(=O)(=O)NCC(F)(F)F)c1 | CSc1cccc(S(=O)(=O)[N]CC(F)(F)F)c1 + [H] | 101.6 |
| methoxy | COc1cccc(S(=O)(=O)NCC(F)(F)F)c1 | COc1cccc(S(=O)(=O)[N]CC(F)(F)F)c1 + [H] | 101.7 |
| methyl | Cc1cccc(S(=O)(=O)NCC(F)(F)F)c1 | Cc1cccc(S(=O)(=O)[N]CC(F)(F)F)c1 + [H] | 101.8 |
| amino | Nc1cccc(S(=O)(=O)NCC(F)(F)F)c1 | Nc1cccc(S(=O)(=O)[N]CC(F)(F)F)c1 + [H] | 101.8 |
| vinyl | C=Cc1cccc(S(=O)(=O)NCC(F)(F)F)c1 | C=Cc1cccc(S(=O)(=O)[N]CC(F)(F)F)c1 + [H] | 101.8 |
| H | O=S(=O)(NCC(F)(F)F)c1ccccc1 | O=S(=O)([N]CC(F)(F)F)c1ccccc1 + [H] | 101.8 |
| hydroxymethyl | O=S(=O)(NCC(F)(F)F)c1cccc(CO)c1 | O=S(=O)([N]CC(F)(F)F)c1cccc(CO)c1 + [H] | 102.0 |
| acetyl | CC(=O)c1cccc(S(=O)(=O)NCC(F)(F)F)c1 | CC(=O)c1cccc(S(=O)(=O)[N]CC(F)(F)F)c1 + [H] | 102.0 |
| ethynyl | C#Cc1cccc(S(=O)(=O)NCC(F)(F)F)c1 | C#Cc1cccc(S(=O)(=O)[N]CC(F)(F)F)c1 + [H] | 102.1 |
| formyl | O=Cc1cccc(S(=O)(=O)NCC(F)(F)F)c1 | O=Cc1cccc(S(=O)(=O)[N]CC(F)(F)F)c1 + [H] | 102.2 |
| fluoro | O=S(=O)(NCC(F)(F)F)c1cccc(F)c1 | O=S(=O)([N]CC(F)(F)F)c1cccc(F)c1 + [H] | 102.2 |
| carbamoyl | NC(=O)c1cccc(S(=O)(=O)NCC(F)(F)F)c1 | NC(=O)c1cccc(S(=O)(=O)[N]CC(F)(F)F)c1 + [H] | 102.2 |
| chloro | O=S(=O)(NCC(F)(F)F)c1cccc(Cl)c1 | O=S(=O)([N]CC(F)(F)F)c1cccc(Cl)c1 + [H] | 102.3 |
| bromo | O=S(=O)(NCC(F)(F)F)c1cccc(Br)c1 | O=S(=O)([N]CC(F)(F)F)c1cccc(Br)c1 + [H] | 102.3 |
| cyano | N#Cc1cccc(S(=O)(=O)NCC(F)(F)F)c1 | N#Cc1cccc(S(=O)(=O)[N]CC(F)(F)F)c1 + [H] | 102.6 |
| nitro | O=[N+]([O-])c1cccc(S(=O)(=O)NCC(F)(F)F)c1 | O=[N+]([O-])c1cccc(S(=O)(=O)[N]CC(F)(F)F)c1 + [H] | 102.8 |
| dimethylamino | CN(C)c1cccc(S(=O)(=O)NCC(F)(F)F)c1 | CN(C)c1cccc(S(=O)(=O)[N]CC(F)(F)F)c1 + [H] | 104.1 |
| isopropyl | CC(C)c1cccc(S(=O)(=O)NCC(F)(F)F)c1 | CC(C)c1cccc(S(=O)(=O)[N]CC(F)(F)F)c1 + [H] | 104.3 |
| ethyl | CCc1cccc(S(=O)(=O)NCC(F)(F)F)c1 | CCc1cccc(S(=O)(=O)[N]CC(F)(F)F)c1 + [H] | 104.5 |
| mercapto | O=S(=O)(NCC(F)(F)F)c1cccc(S)c1 | O=S(=O)([N]CC(F)(F)F)c1cccc(S)c1 + [H] | 105.1 |

| substituent | molecule | product | bond dissociation enthalpy (kcal/mol) |
| --- | --- | --- | --- |
| amino | CC(=O)CC(=O)OCN | [CH2]C(C)=O + NCO[C]=O | 84.7 |
| 2-hydroxyethyl | CC(=O)CC(=O)OCCCO | [CH2]C(C)=O + O=[C]OCCCO | 85.7 |
| isopropyl | CC(=O)CC(=O)OCC(C)C | [CH2]C(C)=O + CC(C)CO[C]=O | 85.8 |
| methyl | CCOC(=O)CC(C)=O | CCO[C]=O + [CH2]C(C)=O | 85.8 |
| aminomethyl | CC(=O)CC(=O)OCCN | [CH2]C(C)=O + NCCO[C]=O | 85.8 |
| vinyl | C=CCOC(=O)CC(C)=O | C=CCO[C]=O + [CH2]C(C)=O | 86.0 |
| 2-thienyl | CC(=O)CC(=O)OCc1cccs1 | [CH2]C(C)=O + O=[C]OCc1cccs1 | 86.0 |
| fluoro | CC(=O)CC(=O)OCF | [CH2]C(C)=O + O=[C]OCF | 86.1 |
| H | COC(=O)CC(C)=O | CO[C]=O + [CH2]C(C)=O | 86.1 |
| allyl | C=CCCOC(=O)CC(C)=O | C=CCCO[C]=O + [CH2]C(C)=O | 86.2 |
| acetoxy | CC(=O)CC(=O)OCOC(C)=O | [CH2]C(C)=O + CC(=O)OCO[C]=O | 86.6 |
| methylthio | CSCOC(=O)CC(C)=O | CSCO[C]=O + [CH2]C(C)=O | 86.6 |
| acetamido | CC(=O)CC(=O)OCNC(C)=O | [CH2]C(C)=O + CC(=O)NCO[C]=O | 86.7 |
| phenyl | CC(=O)CC(=O)OCc1ccccc1 | [CH2]C(C)=O + O=[C]OCc1ccccc1 | 86.9 |
| hydroxy | CC(=O)CC(=O)OCO | [CH2]C(C)=O + O=[C]OCO | 87.0 |
| chloro | CC(=O)CC(=O)OCCl | [CH2]C(C)=O + O=[C]OCCl | 87.0 |
| bromo | CC(=O)CC(=O)OCBr | [CH2]C(C)=O + O=[C]OCBr | 87.3 |
| trifluoromethyl | CC(=O)CC(=O)OCC(F)(F)F | [CH2]C(C)=O + O=[C]OCC(F)(F)F | 87.6 |
| cyano | CC(=O)CC(=O)OCC#N | [CH2]C(C)=O + N#CCO[C]=O | 88.2 |
| acetyl | CC(=O)COC(=O)CC(C)=O | CC(=O)CO[C]=O + [CH2]C(C)=O | 88.7 |